Distorted molecules: computed forces (kJ/mol/Å, ±0.9) and positions (Å); atoms in the order of the SMILES, hydrogens last

**O[C@@H](/C=C\F)c1ccco1**

Energy above the relaxed shape: 102.5 kJ/mol

atom Fx Fy Fz x y z
O1 0.6 -0.3 -1.7 -2.130 -0.656 0.514
C2 3.0 -3.4 7.7 -0.762 -0.853 0.164
C3 -8.6 3.8 -29.5 -0.730 -1.195 -1.289
C4 33.5 -132.0 -392.3 -0.053 -2.207 -1.806
F5 -17.2 14.9 -36.4 0.695 -3.025 -1.048
C6 0.6 1.8 -0.9 0.042 0.373 0.446
C7 -0.3 -2.0 -0.1 0.854 1.174 -0.286
C8 -1.0 0.9 2.7 1.322 2.194 0.606
C9 -0.2 -2.2 -4.9 0.754 1.934 1.807
O10 0.5 1.2 0.9 -0.029 0.821 1.733
H11 0.8 -0.2 -1.4 -2.150 -0.291 1.402
H12 0.2 -0.4 0.6 -0.350 -1.683 0.744
H13 0.8 -0.6 0.5 -1.313 -0.579 -1.958
H14 -12.7 118.2 453.8 -0.018 -2.556 -3.164
H15 0.2 0.2 -0.4 1.093 1.049 -1.326
H16 -0.2 -0.4 0.1 1.986 3.009 0.380
H17 0.0 0.4 1.3 0.799 2.413 2.766

**C[C@@H](CC(=O)O)OC(=O)CN(C)C**

Energy above the relaxed shape: 54.7 kJ/mol

atom Fx Fy Fz x y z
C1 -29.0 0.1 -102.7 2.263 1.380 -1.804
C2 -127.6 134.4 -235.7 1.185 0.417 -1.327
C3 6.5 -115.0 289.9 1.685 -0.981 -1.297
C4 10.3 -68.2 -180.3 1.986 -1.596 -2.573
O5 11.1 -15.0 -26.6 1.731 -1.084 -3.633
O6 -48.1 143.9 232.3 2.542 -2.847 -2.493
O7 139.2 -13.3 -55.8 0.755 0.894 -0.033
C8 -160.1 -72.4 4.8 -0.407 0.453 0.386
O9 34.3 13.9 12.8 -1.133 -0.288 -0.243
C10 -227.7 54.3 -117.7 -0.726 1.025 1.748
N11 35.6 88.8 3.0 -1.931 0.565 2.401
C12 -147.4 -290.4 -5.7 -3.147 0.991 1.745
C13 -17.3 -59.0 0.4 -1.898 -0.829 2.726
H14 -27.1 -16.1 117.8 2.592 1.179 -2.861
H15 59.5 -22.4 23.3 3.088 1.393 -1.120
H16 -33.1 49.1 4.3 1.879 2.383 -1.817
H17 137.6 -16.1 113.1 0.277 0.484 -2.040
H18 53.1 34.3 -20.5 0.924 -1.637 -0.810
H19 -49.7 -5.5 -19.0 2.600 -1.036 -0.667
H20 16.7 -56.7 -195.4 2.629 -3.166 -3.359
H21 26.5 5.8 14.4 -0.829 2.102 1.595
H22 195.3 -22.9 152.6 0.083 0.824 2.346
H23 102.7 52.6 -47.8 -4.039 0.693 2.379
H24 17.3 161.4 -1.3 -3.184 2.015 1.544
H25 21.9 35.4 51.3 -3.322 0.455 0.774
H26 -6.4 11.2 3.3 -2.737 -1.090 3.370
H27 -0.1 11.2 -8.9 -0.986 -1.078 3.272
H28 6.0 -23.4 -6.1 -1.963 -1.452 1.832

**CP(C)[C@@H](C=O)/C=C\c1ccc(C#N)cc1**

Energy above the relaxed shape: 836.3 kJ/mol

atom Fx Fy Fz x y z
C1 -32.8 -72.6 -206.0 3.080 -1.990 -0.005
P2 -509.3 42.3 -199.5 2.021 -1.076 1.068
C3 -4.7 993.4 -613.2 3.027 -0.205 2.149
C4 298.2 -253.6 -277.6 1.325 0.360 -0.240
C5 -997.3 426.9 1271.5 2.630 1.138 -0.749
O6 877.9 -383.6 -1009.1 3.322 0.824 -1.518
C7 31.3 -67.0 177.3 0.729 -0.273 -1.529
C8 414.6 -135.8 -736.0 -0.650 -0.415 -1.637
C9 113.9 56.3 447.9 -1.797 -0.096 -0.951
C10 694.1 -431.9 -483.9 -2.915 0.632 -1.509
C11 -734.6 337.0 -270.7 -3.891 0.933 -0.795
C12 -308.3 185.6 -261.7 -3.983 0.747 0.556
C13 -405.5 178.3 512.5 -5.153 1.233 1.066
N14 143.4 -81.7 -240.3 -5.948 1.621 1.863
C15 911.8 -453.1 -146.6 -3.036 0.288 1.224
C16 -941.6 476.8 -65.8 -1.581 -0.374 0.381
H17 99.2 -58.2 32.5 3.531 -2.672 0.675
H18 73.2 163.1 151.0 2.555 -2.671 -0.807
H19 38.4 -65.9 -21.9 3.765 -1.264 -0.453
H20 -172.2 -91.2 120.5 3.977 0.257 1.559
H21 82.2 -248.9 -53.5 2.522 0.794 2.565
H22 328.5 -529.7 666.1 3.389 -0.778 2.770
H23 -109.9 138.3 136.1 0.601 0.975 0.162
H24 25.2 -51.5 -123.9 2.785 2.015 0.029
H25 -276.9 90.6 116.0 1.614 -0.673 -2.241
H26 24.3 14.8 150.9 -0.877 -0.723 -2.739
H27 -122.8 132.7 89.2 -2.741 0.475 -2.613
H28 203.4 -106.5 201.0 -4.826 1.401 -1.427
H29 -25.7 -46.0 458.1 -2.846 0.062 2.158
H30 282.2 -158.7 179.2 -0.818 -0.727 0.910

**CC[C@@H](C)S(C)(=O)=O**

Energy above the relaxed shape: 40.2 kJ/mol

atom Fx Fy Fz x y z
C1 110.8 139.0 -38.5 -2.133 1.163 -0.681
C2 -51.5 -241.3 31.1 -1.151 0.044 -0.505
C3 22.5 35.9 158.0 0.308 0.432 -0.431
C4 -172.4 -18.3 -54.6 0.649 1.282 0.840
S5 29.1 200.1 222.4 1.428 -0.968 -0.564
C6 60.5 191.6 269.4 1.107 -1.975 0.832
O7 -24.7 -144.3 -240.1 1.007 -1.695 -1.680
O8 -37.4 -40.2 -39.8 2.762 -0.443 -0.405
H9 -15.7 -11.0 -27.0 -2.106 1.842 0.181
H10 -66.4 -30.1 -0.7 -3.127 0.809 -0.828
H11 -29.8 -19.7 52.1 -1.843 1.748 -1.583
H12 26.6 73.1 57.5 -1.300 -0.715 -1.322
H13 17.6 41.9 -58.1 -1.411 -0.519 0.432
H14 39.2 45.8 -67.2 0.552 0.988 -1.311
H15 28.2 -48.3 10.8 0.088 2.235 0.770
H16 18.2 21.0 -46.0 0.315 0.766 1.760
H17 97.3 8.7 3.2 1.680 1.512 0.899
H18 -31.2 -129.3 -206.6 1.314 -1.347 1.821
H19 38.3 -50.7 -2.5 1.813 -2.775 0.780
H20 -59.0 -23.8 -23.3 0.102 -2.330 0.869

**OCC[SiH2]Cc1ccccc1**

Energy above the relaxed shape: 152.7 kJ/mol

atom Fx Fy Fz x y z
O1 105.7 51.9 -253.0 2.091 0.697 -1.628
C2 376.1 -194.5 97.4 2.815 1.005 -0.486
C3 -140.1 -169.1 -158.8 2.087 0.569 0.749
Si4 -296.3 385.3 207.1 1.543 -1.313 0.592
C5 -255.6 -181.5 95.9 0.137 -1.511 -0.578
C6 207.3 37.6 -57.5 -1.135 -0.693 -0.233
C7 216.7 -5.0 -50.0 -1.328 0.592 -0.766
C8 12.1 20.6 -121.6 -2.333 1.432 -0.373
C9 208.2 -336.0 57.4 -3.298 0.983 0.475
C10 3.5 -46.7 112.7 -3.141 -0.300 1.037
C11 -333.8 -0.4 78.4 -1.982 -1.111 0.737
H12 -162.8 -55.6 175.8 2.702 0.922 -2.412
H13 -228.8 150.8 -14.0 3.888 0.364 -0.482
H14 -3.1 56.8 -12.8 3.117 2.038 -0.436
H15 -39.5 30.0 44.5 1.174 1.141 0.798
H16 70.8 36.6 102.0 2.666 0.671 1.622
H17 28.7 -15.0 -55.4 1.036 -1.660 1.978
H18 329.0 -236.1 -109.9 2.607 -1.984 0.211
H19 43.3 136.8 0.3 -0.177 -2.621 -0.502
H20 63.5 43.4 -129.6 0.362 -1.399 -1.596
H21 -65.0 -29.5 12.3 -0.514 0.986 -1.402
H22 0.2 36.3 7.8 -2.411 2.388 -0.855
H23 -288.9 201.7 98.5 -4.062 1.568 0.733
H24 112.2 44.9 -138.0 -3.884 -0.655 1.835
H25 36.3 36.8 10.4 -1.982 -2.131 1.127

**C/N=C(/C)CC(C)(C)C**

Energy above the relaxed shape: 38.4 kJ/mol

atom Fx Fy Fz x y z
C1 -74.1 42.8 387.3 -0.556 1.406 -2.430
N2 113.9 135.0 -94.5 -1.474 0.359 -1.850
C3 -192.6 -75.7 -13.7 -0.999 -0.501 -1.045
C4 9.6 17.2 18.5 -2.003 -1.581 -0.668
C5 207.5 -104.9 76.9 0.352 -0.652 -0.521
C6 -0.7 7.4 54.7 0.702 0.015 0.825
C7 -49.2 112.3 32.2 -0.227 -0.481 1.926
C8 -65.0 -32.6 -68.0 2.158 -0.307 1.215
C9 -31.2 -4.5 -202.1 0.581 1.520 0.727
H10 49.3 -120.1 -79.8 -0.889 2.396 -1.957
H11 -41.9 4.8 -38.2 0.507 1.266 -2.169
H12 -18.4 14.0 -221.4 -0.745 1.428 -3.439
H13 -20.6 19.7 -2.2 -1.677 -2.538 -1.097
H14 35.7 -24.6 -4.7 -2.997 -1.285 -1.021
H15 2.9 -5.6 8.7 -2.049 -1.725 0.409
H16 -34.4 42.6 -19.9 0.571 -1.731 -0.356
H17 3.3 21.9 -23.3 1.111 -0.346 -1.235
H18 20.5 -118.1 -1.9 -0.233 -1.531 2.053
H19 7.6 6.4 -26.1 -1.268 -0.184 1.774
H20 27.4 5.0 2.4 0.029 -0.043 2.890
H21 18.1 -6.7 10.8 2.263 -1.383 1.338
H22 8.6 6.1 16.4 2.419 0.196 2.137
H23 11.3 1.6 9.6 2.824 0.017 0.415
H24 -56.0 -5.1 75.1 1.280 1.883 -0.073
H25 33.3 8.4 5.9 -0.446 1.785 0.431
H26 34.6 53.1 97.4 0.796 1.989 1.648